Calculated vibrations (isolated molecules, harmonic)

**O=S(=O)(CC(F)(F)F)c1nnon1, C3H2F3N3O3S**

Vibrational wavenumbers, cm⁻¹: 36, 45, 57, 127, 153, 159, 265, 273, 308, 341, 371, 406, 514, 536, 558, 584, 661, 664, 676, 744, 810, 873, 895, 947, 1042, 1075, 1112, 1173, 1200, 1252, 1284, 1314, 1358, 1434, 1439, 1442, 1534, 3088, 3156
Zero-point energy: 48.5 kcal/mol
Entropy at 298.15 K (vibrations below 60 cm^-1 counted as 60): 448.9 J/(mol K)
Rotational constants (GHz): 1.104, 0.586, 0.481

**N[C@@H]1C=C1OC(F)(F)F, C4H4F3NO**

Vibrational wavenumbers, cm⁻¹: 36, 67, 136, 193, 233, 350, 390, 443, 462, 572, 578, 631, 684, 730, 787, 837, 884, 966, 1000, 1080, 1114, 1221, 1234, 1241, 1302, 1344, 1438, 1648, 1818, 3115, 3296, 3506, 3601
Zero-point energy: 52.8 kcal/mol
Entropy at 298.15 K (vibrations below 60 cm^-1 counted as 60): 385.4 J/(mol K)
Rotational constants (GHz): 3.878, 0.931, 0.895